**Computed conformers (gas phase, atoms numbered as in the SMILES, hydrogens last, ±0.1 kcal/mol)**

CO[C@@](O)(CCO)CC1CC1:

conformer: shape | ΔE (kcal/mol)
1: C1-O2-C3-O4 48°; O2-C3-O4-H15 80°; O2-C3-C5-C6 -56°; C3-C5-C6-O7 -64°; C5-C6-O7-H20 169°; hydrogen bond O4-H···O7 1.88 Å | 0.00
2: C1-O2-C3-O4 -55°; O2-C3-O4-H15 -63°; O2-C3-C5-C6 62°; C3-C5-C6-O7 -63°; C5-C6-O7-H20 48°; hydrogen bond O7-H···O2 2.03 Å | 0.66
3: C1-O2-C3-O4 -66°; O2-C3-O4-H15 -60°; O2-C3-C5-C6 -94°; C3-C5-C6-O7 -74°; C5-C6-O7-H20 60°; hydrogen bond O7-H···O4 2.02 Å | 1.75
4: C1-O2-C3-O4 63°; O2-C3-O4-H15 64°; O2-C3-C5-C6 56°; C3-C5-C6-O7 177°; C5-C6-O7-H20 -62° | 2.57
5: C1-O2-C3-O4 63°; O2-C3-O4-H15 64°; O2-C3-C5-C6 63°; C3-C5-C6-O7 179°; C5-C6-O7-H20 67° | 2.81

CO[C@@](O)(CCO)C[C@@H]1CO1:

1: C1-O2-C3-O4 58°; O2-C3-O4-H15 78°; O2-C3-C5-C6 -54°; C3-C5-C6-O7 -63°; C5-C6-O7-H20 169°; hydrogen bond O4-H···O7 1.89 Å | 0.00
2: C1-O2-C3-O4 56°; O2-C3-O4-H15 78°; O2-C3-C5-C6 -55°; C3-C5-C6-O7 -63°; C5-C6-O7-H20 170°; hydrogen bond O4-H···O7 1.89 Å | 0.84
3: C1-O2-C3-O4 -57°; O2-C3-O4-H15 -78°; O2-C3-C5-C6 176°; C3-C5-C6-O7 -77°; C5-C6-O7-H20 -179°; hydrogen bond O4-H···O11 1.96 Å | 1.62
4: C1-O2-C3-O4 -21°; O2-C3-O4-H15 -81°; O2-C3-C5-C6 -62°; C3-C5-C6-O7 -66°; C5-C6-O7-H20 37°; hydrogen bond O4-H···O11 1.90 Å; hydrogen bond O7-H···O4 1.96 Å | 1.98
5: C1-O2-C3-O4 -60°; O2-C3-O4-H15 -75°; O2-C3-C5-C6 172°; C3-C5-C6-O7 176°; C5-C6-O7-H20 -66°; hydrogen bond O4-H···O11 1.98 Å | 2.14

CO[C@@](O)(CCO)CCC(C)=O:

1: C1-O2-C3-O4 -57°; O2-C3-O4-H16 -85°; O2-C3-C5-C6 56°; C3-C5-C6-O7 81°; C5-C6-O7-H21 -179°; hydrogen bond O4-H···O12 1.97 Å | 0.00
2: C1-O2-C3-O4 -66°; O2-C3-O4-H16 -56°; O2-C3-C5-C6 65°; C3-C5-C6-O7 -57°; C5-C6-O7-H21 78°; hydrogen bond O7-H···O12 2.10 Å | 1.20
3: C1-O2-C3-O4 62°; O2-C3-O4-H16 66°; O2-C3-C5-C6 62°; C3-C5-C6-O7 -71°; C5-C6-O7-H21 42°; hydrogen bond O7-H···O2 1.97 Å | 1.45
4: C1-O2-C3-O4 -61°; O2-C3-O4-H16 -68°; O2-C3-C5-C6 173°; C3-C5-C6-O7 -82°; C5-C6-O7-H21 175° | 1.54
5: C1-O2-C3-O4 -60°; O2-C3-O4-H16 -77°; O2-C3-C5-C6 -92°; C3-C5-C6-O7 179°; C5-C6-O7-H21 67°; hydrogen bond O4-H···O12 1.80 Å | 1.55